Bond lengths and angles, calculated (gas phase, atoms numbered as in the SMILES, hydrogens last)

**COCC(C)(C)[C@@H]1CCC[C@@H](/N=N/c2ccnnc2)[C@H]2CC[C@H]21**

bond: length (Å)
C1-O2: 1.408
O2-C3: 1.412
C3-C4: 1.527
C4-C5: 1.532
C4-C6: 1.529
C4-C7: 1.558
C7-C8: 1.536
C8-C9: 1.530
C9-C10: 1.527
C10-C11: 1.547
C11-N12: 1.465
N12=N13: 1.245
N13-C14: 1.432
C14:C15: 1.380
C15:C16: 1.390
C16:N17: 1.334
N17:N18: 1.331
N18:C19: 1.331
C11-C20: 1.528
C20-C21: 1.544
C21-C22: 1.541
C22-C23: 1.553
C23-C7: 1.527
C19:C14: 1.392
C23-C20: 1.564
C1-H24: 1.095
C1-H25: 1.086
C1-H26: 1.094
C3-H27: 1.098
C3-H28: 1.097
C5-H29: 1.086
C5-H30: 1.092
C5-H31: 1.089
C6-H32: 1.089
C6-H33: 1.091
C6-H34: 1.090
C7-H35: 1.091
C8-H36: 1.094
C8-H37: 1.091
C9-H38: 1.092
C9-H39: 1.090
C10-H40: 1.090
C10-H41: 1.093
C11-H42: 1.093
C15-H43: 1.080
C16-H44: 1.081
C19-H45: 1.081
C20-H46: 1.089
C21-H47: 1.089
C21-H48: 1.088
C22-H49: 1.089
C22-H50: 1.089
C23-H51: 1.093

angle: value (degrees)
C1-O2-C3: 111.4
O2-C3-C4: 110.0
C3-C4-C5: 107.1
C3-C4-C6: 107.1
C3-C4-C7: 110.1
C5-C4-C6: 108.7
C5-C4-C7: 111.3
C6-C4-C7: 112.3
C4-C7-C8: 111.6
C4-C7-C23: 113.5
C8-C7-C23: 111.5
C7-C8-C9: 116.0
C8-C9-C10: 114.7
C9-C10-C11: 115.5

**CS(=O)(=O)C/C=C\CS(C)(=O)=O**

bond: length (Å)
C1-S2: 1.765
S2=O3: 1.437
S2=O4: 1.432
S2-C5: 1.787
C5-C6: 1.498
C6=C7: 1.335
C7-C8: 1.493
C8-S9: 1.787
S9-C10: 1.761
S9=O11: 1.435
S9=O12: 1.433
C1-H13: 1.088
C1-H14: 1.086
C1-H15: 1.087
C5-H16: 1.089
C5-H17: 1.089
C6-H18: 1.081
C7-H19: 1.083
C8-H20: 1.087
C8-H21: 1.093
C10-H22: 1.088
C10-H23: 1.085
C10-H24: 1.086

angle: value (degrees)
C1-S2-O3: 107.9
C1-S2-O4: 108.5
C1-S2-C5: 103.4
O3-S2-O4: 119.9
O3-S2-C5: 107.5
O4-S2-C5: 108.5
S2-C5-C6: 109.7
C5-C6-C7: 125.2
C6-C7-C8: 125.9
C7-C8-S9: 112.1
C8-S9-C10: 104.5
C8-S9-O11: 107.3
C8-S9-O12: 106.9
C10-S9-O11: 108.3

**O=N[C@@H](CO)Cc1ccc([N+](=O)[O-])cc1**

bond: length (Å)
O1=N2: 1.207
N2-C3: 1.490
C3-C4: 1.521
C4-O5: 1.414
C3-C6: 1.534
C6-C7: 1.503
C7:C8: 1.396
C8:C9: 1.388
C9:C10: 1.386
C10-N11: 1.468
N11=O12: 1.222
N11-O13: 1.222
C10:C14: 1.386
C14:C15: 1.388
C15:C7: 1.396
C3-H16: 1.092
C4-H17: 1.093
C4-H18: 1.088
O5-H19: 0.961
C6-H20: 1.090
C6-H21: 1.089
C8-H22: 1.082
C9-H23: 1.078
C14-H24: 1.078
C15-H25: 1.082

angle: value (degrees)
O1-N2-C3: 113.6
N2-C3-C4: 106.7
N2-C3-C6: 106.3
C4-C3-C6: 113.6
C3-C4-O5: 112.2
C3-C6-C7: 111.5
C6-C7-C8: 120.5
C6-C7-C15: 120.3
C8-C7-C15: 119.2
C7-C8-C9: 120.8
C8-C9-C10: 118.5
C9-C10-N11: 118.9
C9-C10-C14: 122.3
N11-C10-C14: 118.8

**O=S(=O)(Nc1ccccc1)c1nc2ccncc2s1**

bond: length (Å)
O1=S2: 1.419
S2=O3: 1.422
S2-N4: 1.633
N4-C5: 1.429
C5:C6: 1.392
C6:C7: 1.390
C7:C8: 1.390
C8:C9: 1.391
C9:C10: 1.390
S2-C11: 1.777
C11:N12: 1.294
N12:C13: 1.381
C13:C14: 1.397
C14:C15: 1.381
C15:N16: 1.350
N16:C17: 1.323
C17:C18: 1.398
C18:S19: 1.727
C10:C5: 1.391
S19:C11: 1.729
C18:C13: 1.403
N4-H20: 1.012
C6-H21: 1.082
C7-H22: 1.080
C8-H23: 1.080
C9-H24: 1.080
C10-H25: 1.079
C14-H26: 1.080
C15-H27: 1.081
C17-H28: 1.082

angle: value (degrees)
O1-S2-O3: 122.5
O1-S2-N4: 106.3
O1-S2-C11: 108.7
O3-S2-N4: 109.2
O3-S2-C11: 105.0
N4-S2-C11: 103.6
S2-N4-C5: 119.5
N4-C5-C6: 119.3
N4-C5-C10: 120.0
C6-C5-C10: 120.7
C5-C6-C7: 119.6
C6-C7-C8: 120.1
C7-C8-C9: 119.8
C8-C9-C10: 120.6

**C#CCCCCC(F)F**

bond: length (Å)
C1#C2: 1.206
C2-C3: 1.462
C3-C4: 1.530
C4-C5: 1.521
C5-C6: 1.522
C6-C7: 1.501
C7-F8: 1.362
C7-F9: 1.361
C1-H10: 1.061
C3-H11: 1.090
C3-H12: 1.092
C4-H13: 1.092
C4-H14: 1.092
C5-H15: 1.092
C5-H16: 1.093
C6-H17: 1.091
C6-H18: 1.091
C7-H19: 1.090

angle: value (degrees)
C1-C2-C3: 178.7
C2-C3-C4: 112.6
C3-C4-C5: 112.7
C4-C5-C6: 111.9
C5-C6-C7: 112.3
C6-C7-F8: 110.3
C6-C7-F9: 110.3
F8-C7-F9: 106.7